Conformers, calculated (isolated molecules, atoms numbered as in the SMILES, hydrogens last, ±0.004 eV):

**CC(C)(C)[C@@H]1CCC1=O**

conformer: shape; energy above the lowest (eV)
1: C1-C2-C5-C6 177°; 0.000
2: C1-C2-C5-C6 -67°; 0.010

**CS(=O)(=O)c1cccc(C(F)(F)F)n1**

conformer: shape | energy above the lowest (eV)
1: C1-S2-C5-C6 140°; C8-C9-C10-F11 -120° | 0.000
2: C1-S2-C5-C6 -140°; C8-C9-C10-F11 56° | 0.032